**Conformers, computed (gas phase, atoms numbered as in the SMILES, hydrogens last, from a machine-learned potential, ±0.1 kcal/mol)**

**C1C[C@@H](S[C@@H]2CCCO2)CC[C@@H]2COCC[C@@H]2C1**

conformer,shape,ΔE (kcal/mol)
1,C2-C3-S4-C5 -79°; C3-S4-C5-C6 -175°; C11 on C12 axial; C18 on C17 equatorial,0.00
2,C2-C3-S4-C5 45°; C3-S4-C5-C6 174°; C11 on C12 equatorial; C18 on C17 axial,1.29
3,C2-C3-S4-C5 -89°; C3-S4-C5-C6 180°; C11 on C12 equatorial; C18 on C17 axial,1.45
4,C2-C3-S4-C5 -156°; C3-S4-C5-C6 179°; C11 on C12 axial; C18 on C17 equatorial,1.95
5,C2-C3-S4-C5 -151°; C3-S4-C5-C6 65°; C11 on C12 axial; C18 on C17 equatorial,2.54

**C1C[C@@H](S[C@@H]2CCCO2)CC[C@H]2COCC[C@H]2C1**

conformer,shape,ΔE (kcal/mol)
1,C2-C3-S4-C5 -70°; C3-S4-C5-C6 -174°; C11 on C12 equatorial; C18 on C17 axial,0.00
2,C2-C3-S4-C5 -90°; C3-S4-C5-C6 175°; C11 on C12 equatorial; C18 on C17 axial,0.03
3,C2-C3-S4-C5 50°; C3-S4-C5-C6 177°; C11 on C12 axial; C18 on C17 equatorial,0.15
4,C2-C3-S4-C5 -167°; C3-S4-C5-C6 -98°; C11 on C12 equatorial; C18 on C17 axial,2.76
5,C2-C3-S4-C5 -160°; C3-S4-C5-C6 57°; C11 on C12 axial; C18 on C17 equatorial,3.58

**C1C[C@@H](S[C@H]2CCCO2)CC[C@@H]2COCC[C@@H]2C1**

conformer,shape,ΔE (kcal/mol)
1,C2-C3-S4-C5 -66°; C3-S4-C5-C6 -172°; C11 on C12 equatorial; C18 on C17 axial,0.00
2,C2-C3-S4-C5 -64°; C3-S4-C5-C6 -171°; C11 on C12 axial; C18 on C17 equatorial,1.20
3,C2-C3-S4-C5 -153°; C3-S4-C5-C6 175°; C11 on C12 axial; C18 on C17 equatorial,1.43
4,C2-C3-S4-C5 62°; C3-S4-C5-C6 171°; C11 on C12 equatorial; C18 on C17 axial,2.25
5,C2-C3-S4-C5 -65°; C3-S4-C5-C6 101°; C11 on C12 equatorial; C18 on C17 axial,2.90

**C1CO[C@@H]2[C@@H](C1)CC[C@H]1SCCC[C@H]21**

conformer,shape,ΔE (kcal/mol)
1,differs in other angles,0.00
2,differs in other angles,5.52